## Conformers (computed, gas phase, atoms numbered as in the SMILES, hydrogens last, ±0.1 kcal/mol)

### O=C(O)C[C@H]1C=CCC[C@H]1C(=O)O

| conformer | shape | relative energy (kcal/mol) |
| --- | --- | --- |
| 1 | O1-C2-O3-H14 1°; O1-C2-C4-C5 -13°; C2-C4-C5-C6 156°; C9-C10-C11-O12 43°; C10-C11-O13-H25 -175° | 0.00 |
| 2 | O1-C2-O3-H14 -1°; O1-C2-C4-C5 -129°; C2-C4-C5-C6 55°; C9-C10-C11-O12 9°; C10-C11-O13-H25 -179° | 0.96 |
| 3 | O1-C2-O3-H14 -1°; O1-C2-C4-C5 -130°; C2-C4-C5-C6 53°; C9-C10-C11-O12 -170°; C10-C11-O13-H25 179° | 2.08 |
| 4 | O1-C2-O3-H14 -175°; O1-C2-C4-C5 91°; C2-C4-C5-C6 -58°; C9-C10-C11-O12 55°; C10-C11-O13-H25 180°; hydrogen bond O3-H···O12 1.81 Å | 2.62 |
| 5 | O1-C2-O3-H14 1°; O1-C2-C4-C5 9°; C2-C4-C5-C6 71°; C9-C10-C11-O12 -91°; C10-C11-O13-H25 -178° | 2.66 |

### O=C(O)C[C@H]1C=CCC[C@@H]1C(=O)O

| conformer | shape | relative energy (kcal/mol) |
| --- | --- | --- |
| 1 | O1-C2-O3-H14 1°; O1-C2-C4-C5 8°; C2-C4-C5-C6 67°; C9-C10-C11-O12 -107°; C10-C11-O13-H25 -178° | 0.00 |
| 2 | O1-C2-O3-H14 1°; O1-C2-C4-C5 -74°; C2-C4-C5-C6 -59°; C9-C10-C11-O12 -109°; C10-C11-O13-H25 -179° | 0.26 |
| 3 | O1-C2-O3-H14 1°; O1-C2-C4-C5 -75°; C2-C4-C5-C6 -68°; C9-C10-C11-O12 -32°; C10-C11-O13-H25 3°; hydrogen bond O13-H···O1 1.87 Å | 0.42 |
| 4 | O1-C2-O3-H14 0°; O1-C2-C4-C5 -3°; C2-C4-C5-C6 166°; C9-C10-C11-O12 -123°; C10-C11-O13-H25 179° | 0.87 |
| 5 | O1-C2-O3-H14 2°; O1-C2-C4-C5 -23°; C2-C4-C5-C6 158°; C9-C10-C11-O12 141°; C10-C11-O13-H25 -174° | 0.90 |

### O=C(O)C[C@H]1C=CCC[C@@H]1CCl

| conformer | shape | relative energy (kcal/mol) |
| --- | --- | --- |
| 1 | O1-C2-O3-H13 -1°; O1-C2-C4-C5 -14°; C2-C4-C5-C6 165°; C9-C10-C11-Cl12 57° | 0.00 |
| 2 | O1-C2-O3-H13 1°; O1-C2-C4-C5 -80°; C2-C4-C5-C6 -67°; C9-C10-C11-Cl12 -67° | 0.45 |
| 3 | O1-C2-O3-H13 1°; O1-C2-C4-C5 15°; C2-C4-C5-C6 65°; C9-C10-C11-Cl12 59° | 0.51 |
| 4 | O1-C2-O3-H13 1°; O1-C2-C4-C5 11°; C2-C4-C5-C6 65°; C9-C10-C11-Cl12 169° | 0.90 |
| 5 | O1-C2-O3-H13 0°; O1-C2-C4-C5 127°; C2-C4-C5-C6 176°; C9-C10-C11-Cl12 58° | 0.91 |